**Bond dissociation enthalpies of Cc1cncc(Br)c1, calculated (gas phase, 298.15 K, machine-learned potential, ±1.9 kJ/mol)**

bond,radicals formed,bond dissociation enthalpy (kJ/mol)
C-H,Cc1[c]c(Br)cnc1 + [H],473.3
C-H,Cc1cn[c]c(Br)c1 + [H],454.3
C-H,Cc1[c]ncc(Br)c1 + [H],450.1
C-C,[CH3] + Brc1c[c]cnc1,435.5
C-H,[CH2]c1cncc(Br)c1 + [H],376.7
C-Br,Cc1c[c]cnc1 + [Br],341.7